Relaxed molecules, calculated positions (Å). Atoms in no particular order

16
C6H7ClF2
F -2.372 -0.469 -0.202
C -0.129 -1.102 -0.511
H -1.340 0.192 -1.764
F -1.909 -1.697 -1.944
C 0.558 -0.101 0.299
H 0.302 2.413 2.301
H 1.810 1.639 1.777
Cl 1.278 3.547 0.506
H -0.113 -3.050 -1.325
H 1.533 -0.398 0.671
C 0.097 1.117 0.606
H -0.874 1.457 0.267
H 1.329 -2.592 -0.255
C 0.387 -2.318 -0.711
C -1.427 -0.708 -1.155
C 0.871 2.069 1.442

SMILES: C=C(/C=C/CCl)C(F)F

---

13
C4H7NO
C 0.370 0.078 -0.294
O -1.865 0.052 0.852
H 0.878 0.612 -2.866
H 1.303 1.911 -2.006
H -1.640 -1.778 1.804
N 1.593 0.973 -2.249
C 1.639 0.155 -1.037
H -2.895 -0.677 2.433
H -1.172 -0.352 2.766
C -1.885 -0.746 2.044
C -0.700 0.061 0.261
H 2.417 0.557 -0.389
H 1.957 -0.848 -1.320

SMILES: COC#CCN

---

15
C6H6N2O
H 1.635 0.928 -0.513
O 1.454 0.538 2.135
C 0.034 -1.284 -0.317
H -1.602 0.681 1.356
N -1.688 -0.446 -3.232
H 0.846 1.604 -2.054
H 0.240 -1.981 1.648
C 0.890 0.843 -1.291
N -0.741 0.965 1.781
C 0.189 -1.117 1.000
C 0.045 -0.199 -1.314
C 0.375 0.204 1.682
C -0.907 -0.320 -2.387
H -0.101 -2.286 -0.705
H -0.669 1.869 2.209

SMILES: C=C(C#N)/C=C\C(N)=O